## Calculated conformers of CN1C[C@](CCc2nnns2)(B(O)O)N[C@H]1NO (gas phase, atoms numbered as in the SMILES, hydrogens last, from a machine-learned potential, ±0.004 eV)

{"conformer": "1", "shape": "C3-C4-C5-C6 175°; C4-C5-C6-C7 177°; C5-C6-C7-N8 113°; C3-C4-B12-O13 -104°; C4-B12-O13-H28 -3°; hydrogen bond O13-H···N15 2.12 Å; hydrogen bond N15-H···O18 2.16 Å", "relative_energy_ev": 0.000}
{"conformer": "2", "shape": "C3-C4-C5-C6 -80°; C4-C5-C6-C7 -82°; C5-C6-C7-N8 -9°; C3-C4-B12-O13 -114°; C4-B12-O13-H28 -3°; hydrogen bond O13-H···N15 2.11 Å; hydrogen bond N15-H···O18 2.17 Å", "relative_energy_ev": 0.026}
{"conformer": "3", "shape": "C3-C4-C5-C6 -79°; C4-C5-C6-C7 60°; C5-C6-C7-N8 -93°; C3-C4-B12-O13 -130°; C4-B12-O13-H28 -179°; hydrogen bond O14-H···N8 1.95 Å", "relative_energy_ev": 0.116}
{"conformer": "4", "shape": "C3-C4-C5-C6 178°; C4-C5-C6-C7 -177°; C5-C6-C7-N8 141°; C3-C4-B12-O13 -119°; C4-B12-O13-H28 180°; hydrogen bond N15-H···O13 2.19 Å", "relative_energy_ev": 0.237}
{"conformer": "5", "shape": "C3-C4-C5-C6 164°; C4-C5-C6-C7 67°; C5-C6-C7-N8 64°; C3-C4-B12-O13 -84°; C4-B12-O13-H28 176°; hydrogen bond N15-H···O13 2.29 Å", "relative_energy_ev": 0.372}